Calculated electron affinities of radicals (isolated molecules, 298.15 K, machine-learned potential, ±0.5 kcal/mol)

radical: anion | electron affinity (kcal/mol)
C=COC([CH]C#N)C=C: C=COC(C=C)[CH-]C#N | 49.7
CC(C)c1cccc(S(=O)(=O)[N]CO)c1: CC(C)c1cccc(S(=O)(=O)[N-]CO)c1 | 80.4
CC(C)(C)C([NH])(O)c1ccsn1: CC(C)(C)C([NH-])(O)c1ccsn1 | 39.4
CC(C)(C)C(N)([O])c1ccsn1: CC(C)(C)C(N)([O-])c1ccsn1 | 60.9
[CH2]S(=O)(=O)c1ccc(C#N)cn1: [CH2-]S(=O)(=O)c1ccc(C#N)cn1 | 65.8
[CH2]C(=O)CCC(=O)P(C)C: [CH2-]C(=O)CCC(=O)P(C)C | 53.8
CC(=O)[CH]CC(=O)P(C)C: CC(=O)[CH-]CC(=O)P(C)C | 54.4
CC(=O)C[CH]C(=O)P(C)C: CC(=O)C[CH-]C(=O)P(C)C | 59.1
c1ccc(CC2CC[N]2)cc1: c1ccc(CC2CC[N-]2)cc1 | 21.4
[O]B(O)C1CCC(c2ccco2)C1: [O-]B(O)C1CCC(c2ccco2)C1 | 72.0
[CH2]C(=O)NCCN=O: [CH2-]C(=O)NCCN=O | 41.8
CC(=O)[N]CCN=O: CC(=O)[N-]CCN=O | 67.8